## Geometry and vibrations, computed (gas phase, Å, at the energy minimum)

### NN(C(=O)Oc1scnc1CO)/C(=N/O)n1nc2cncnc2n1, C10H9N9O4S

Frequencies (harmonic, cm-1): 13, 22, 38, 56, 64, 76, 90, 121, 128, 135, 168, 189, 222, 238, 248, 276, 287, 292, 308, 337, 354, 380, 427, 446, 470, 499, 508, 525, 560, 580, 590, 603, 646, 650, 658, 680, 682, 706, 737, 740, 764, 801, 815, 816, 846, 875, 930, 937, 951, 988, 990, 1006, 1011, 1027, 1084, 1094, 1099, 1153, 1203, 1245, 1251, 1272, 1275, 1312, 1330, 1341, 1362, 1372, 1388, 1406, 1418, 1421, 1427, 1441, 1456, 1500, 1519, 1578, 1595, 1609, 1639, 1650, 1696, 1839, 3030, 3105, 3188, 3207, 3230, 3414, 3481, 3567, 3742
Zero-point energy: 142.2 kcal/mol
Entropy at 298.15 K (vibrations below 60 cm^-1 counted as 60): 620.9 J/(mol K)
Rotational constants (GHz): 0.459, 0.123, 0.115

33
NN(C(=O)Oc1scnc1CO)/C(=N/O)n1nc2cncnc2n1 C10H9N9O4S
C 1.783 -2.421 0.037
O -1.860 0.051 2.259
H 2.367 2.258 0.960
N -1.227 1.357 -0.161
C -2.002 2.171 -1.903
N -3.592 3.002 -3.408
N -0.575 0.244 1.873
H 1.025 -0.860 2.626
H 1.859 2.450 -0.585
C -2.337 2.719 -3.158
H -5.538 3.005 -2.702
H 1.109 -3.027 3.027
N 1.552 2.247 0.359
C -0.292 0.820 0.767
N -2.527 1.439 0.135
C 1.823 -0.111 -0.015
N -4.341 2.251 -1.231
H -2.453 0.508 1.624
S 2.204 -3.327 -1.363
H 3.318 -5.411 -0.716
N 2.794 -4.257 0.958
O 2.976 -0.018 -0.313
C 1.996 -2.562 2.589
N 1.035 0.944 0.377
C -3.048 1.964 -0.986
O 1.941 -1.155 2.689
H -1.598 2.914 -3.925
H 2.858 -2.906 3.159
N -0.840 1.775 -1.356
C -4.523 2.752 -2.431
O 1.073 -1.250 -0.049
C 2.867 -4.517 -0.315
C 2.174 -3.050 1.178

### C=CC[C@@H]1C[C@@H]1Oc1ccccc1, C12H14O

Frequencies (harmonic, cm-1): 35, 52, 61, 93, 133, 180, 240, 263, 329, 391, 407, 421, 438, 514, 569, 613, 623, 653, 704, 766, 784, 824, 830, 837, 885, 903, 912, 935, 955, 979, 997, 1014, 1027, 1032, 1046, 1058, 1077, 1101, 1116, 1143, 1170, 1179, 1182, 1192, 1228, 1277, 1284, 1313, 1328, 1330, 1357, 1392, 1422, 1458, 1486, 1491, 1498, 1532, 1637, 1652, 1693, 3034, 3079, 3140, 3144, 3147, 3157, 3160, 3183, 3190, 3204, 3211, 3220, 3234, 3242
Zero-point energy: 143.5 kcal/mol
Entropy at 298.15 K (vibrations below 60 cm^-1 counted as 60): 455.7 J/(mol K)
Rotational constants (GHz): 1.173, 0.569, 0.446

27
C=CC[C@@H]1C[C@@H]1Oc1ccccc1 C12H14O
C 1.879 -0.872 -0.619
H 0.587 1.595 0.152
H -3.674 1.344 2.465
H -4.456 0.499 0.266
O -0.552 -1.485 -0.636
C 1.445 1.598 -0.511
H 3.146 2.667 -1.145
H -2.931 -0.840 -1.160
C -3.015 0.760 1.839
C -3.452 0.285 0.604
C 2.282 2.634 -0.495
H 2.361 -3.011 -1.127
H 0.717 0.255 -1.999
H 2.698 -0.816 0.087
H 2.121 3.478 0.161
H -1.369 0.841 3.210
H 0.806 -2.302 0.724
C -1.309 -0.741 0.225
C -2.608 -0.463 -0.201
C 0.750 -1.788 -0.227
H 0.149 -0.466 1.786
H 1.270 -2.151 -2.316
H 2.445 0.574 -2.082
C 1.675 -2.199 -1.315
C 1.616 0.399 -1.394
C -0.860 -0.272 1.455
C -1.723 0.477 2.255

### COC(=O)/C=C\C=C/C(=O)O, C7H8O4

Frequencies (harmonic, cm-1): 30, 39, 53, 105, 150, 172, 173, 262, 289, 322, 370, 403, 515, 584, 603, 672, 715, 773, 786, 850, 867, 873, 920, 1028, 1041, 1049, 1096, 1163, 1186, 1215, 1223, 1258, 1286, 1334, 1402, 1471, 1489, 1496, 1508, 1636, 1689, 1771, 1790, 3066, 3148, 3182, 3200, 3204, 3216, 3224, 3774
Zero-point energy: 91.0 kcal/mol
Entropy at 298.15 K (vibrations below 60 cm^-1 counted as 60): 444.5 J/(mol K)
Rotational constants (GHz): 4.613, 0.381, 0.353

19
COC(=O)/C=C\C=C/C(=O)O C7H8O4
H -2.959 -1.675 2.675
H -4.346 -0.562 2.507
C -1.199 0.221 -0.350
C 2.815 0.546 -2.115
O -0.740 -0.617 1.864
H 3.361 -0.210 -0.161
H 4.281 0.822 -3.233
H -2.829 -0.015 3.275
C -1.517 -0.248 1.015
O 4.148 0.506 -2.331
H -2.056 0.505 -0.944
C 1.272 -0.025 -0.215
H 1.190 -0.388 0.799
C 2.503 0.074 -0.752
O 2.042 0.925 -2.961
C 0.032 0.319 -0.888
O -2.847 -0.211 1.209
C -3.266 -0.647 2.507
H 0.113 0.680 -1.902

### COC(=O)/C=C\C=C\C(=O)O, C7H8O4

Frequencies (harmonic, cm-1): 32, 43, 72, 120, 156, 168, 182, 198, 268, 328, 370, 394, 511, 578, 581, 639, 676, 762, 763, 844, 906, 914, 925, 1004, 1040, 1043, 1116, 1186, 1195, 1217, 1238, 1256, 1287, 1319, 1396, 1448, 1482, 1496, 1508, 1640, 1688, 1776, 1793, 3067, 3149, 3158, 3183, 3196, 3209, 3233, 3783
Zero-point energy: 90.8 kcal/mol
Entropy at 298.15 K (vibrations below 60 cm^-1 counted as 60): 445.8 J/(mol K)
Rotational constants (GHz): 3.338, 0.400, 0.358

19
COC(=O)/C=C\C=C\C(=O)O C7H8O4
O 0.988 0.414 -1.251
O -1.995 -2.908 -0.705
C 1.182 1.213 -0.368
O 2.060 2.225 -0.472
C 2.753 2.279 -1.723
H -0.584 -0.940 -0.342
C -0.947 -0.746 0.655
C -1.880 -1.535 1.212
C -0.406 0.385 1.385
H 3.314 1.362 -1.883
C -2.478 -2.697 0.536
C 0.526 1.254 0.956
H 3.418 3.130 -1.651
H -0.804 0.538 2.382
H 2.046 2.409 -2.539
O -3.322 -3.401 1.034
H 0.843 2.059 1.603
H -2.459 -3.685 -1.041
H -2.257 -1.357 2.210

### COC(=O)[C@@H]1CCC(=O)[C@@H](C(C)(C)C)C1, C12H20O3

Frequencies (harmonic, cm-1): 30, 47, 53, 96, 134, 159, 170, 190, 197, 232, 245, 256, 265, 292, 320, 342, 343, 363, 400, 411, 429, 463, 502, 555, 601, 625, 710, 751, 787, 817, 853, 878, 902, 936, 948, 954, 962, 970, 1014, 1030, 1045, 1056, 1070, 1098, 1117, 1151, 1167, 1186, 1212, 1218, 1219, 1246, 1257, 1272, 1290, 1317, 1332, 1344, 1349, 1384, 1392, 1399, 1404, 1406, 1429, 1479, 1483, 1486, 1489, 1493, 1497, 1500, 1506, 1508, 1512, 1519, 1532, 1767, 1787, 2981, 3024, 3027, 3034, 3039, 3048, 3055, 3058, 3065, 3091, 3097, 3100, 3110, 3111, 3126, 3135, 3140, 3146, 3147, 3180
Zero-point energy: 192.8 kcal/mol
Entropy at 298.15 K (vibrations below 60 cm^-1 counted as 60): 524.1 J/(mol K)
Rotational constants (GHz): 0.850, 0.470, 0.362

35
COC(=O)[C@@H]1CCC(=O)[C@@H](C(C)(C)C)C1 C12H20O3
H -2.269 2.742 -1.612
C -1.097 2.143 0.665
H 0.234 0.429 -0.812
O -2.276 1.708 0.189
C 1.873 0.025 0.446
C 0.878 1.605 2.115
H 1.277 -0.801 -2.665
H 2.461 -1.653 -1.662
H -0.052 -2.986 0.810
H -0.150 -0.936 1.880
H 2.933 1.598 1.398
C 0.429 -1.696 -0.879
H 1.729 2.137 0.214
H 1.157 0.998 2.979
H 0.630 -3.819 -0.580
C -2.905 2.595 -0.742
O -0.604 3.193 0.337
H -1.004 -2.716 -2.128
C 1.930 1.424 1.016
C 0.693 -2.907 0.017
H -3.833 2.112 -1.023
H -1.190 1.168 2.512
H -3.096 3.558 -0.276
H 1.311 -2.563 -2.648
H 0.857 2.645 2.435
H -1.470 -0.556 0.783
H -1.744 -1.941 -0.735
C 0.505 -0.365 -0.103
C 1.438 -1.674 -2.029
C -0.470 -0.258 1.087
C -0.968 -1.831 -1.492
H 1.682 -2.857 0.466
H -1.212 -0.964 -2.108
C -0.507 1.163 1.658
O 2.829 -0.719 0.487